# Conformers of COC(=O)[C@@H]1C[C@H](C(C)=O)O[C@](COc2cncnc2)(C(C)=O)C1, computed (gas phase, atoms numbered as in the SMILES, hydrogens last, machine-learned potential, ±0.1 kcal/mol)

conformer: shape | ΔE (kcal/mol)
1: C1-O2-C3-O4 -1°; O2-C3-C5-C6 -84°; C6-C7-C8-C9 -111°; O11-C12-C13-O14 73°; C12-C13-O14-C15 179°; C3 on C5 equatorial; C8 on C7 equatorial; C13 on C12 axial; C21 on C12 equatorial | 0.00
2: C1-O2-C3-O4 1°; O2-C3-C5-C6 -172°; C6-C7-C8-C9 63°; O11-C12-C13-O14 72°; C12-C13-O14-C15 -179°; C3 on C5 equatorial; C8 on C7 equatorial; C13 on C12 axial; C21 on C12 equatorial | 1.91
3: C1-O2-C3-O4 1°; O2-C3-C5-C6 -150°; C6-C7-C8-C9 -103°; O11-C12-C13-O14 157°; C12-C13-O14-C15 175°; C3 on C5 equatorial; C8 on C7 equatorial; C13 on C12 axial; C21 on C12 equatorial | 2.12
4: C1-O2-C3-O4 -1°; O2-C3-C5-C6 42°; C6-C7-C8-C9 -104°; O11-C12-C13-O14 -166°; C12-C13-O14-C15 179°; C3 on C5 equatorial; C8 on C7 equatorial; C13 on C12 axial; C21 on C12 equatorial | 2.46
5: C1-O2-C3-O4 1°; O2-C3-C5-C6 -165°; C6-C7-C8-C9 -115°; O11-C12-C13-O14 -61°; C12-C13-O14-C15 -179°; C3 on C5 equatorial; C8 on C7 equatorial; C13 on C12 axial; C21 on C12 equatorial | 3.75